# Isomers, calculated (gas phase, 298.15 K)

## C9H13NO2SSi (±0.6 kcal/mol)

isomer: relative enthalpy (kcal/mol)
C[Si](C)(C)c1c(C(=O)O)ccnc1S: 0.0
C[Si](C)(C)c1cc(S)ccc1[N+](=O)[O-]: 66.9

## C9H12O4 (±0.2 kcal/mol)

C=C(CO/C=C/C(C)=O)C(=O)OC: 0.0
C=C(CO/C=C\C(C)=O)C(=O)OC: 1.9

## C9H13NO2S2 (±0.6 kcal/mol)

CC(C)(C)CSc1nc(C(=O)O)cs1: 0.0
CC[C@H]1Cc2csc(S(N)(=O)=O)c2C1: 22.4

## C6H9NO2S (±0.2 kcal/mol)

CS/C=C(\C1CC1)[N+](=O)[O-]: 0.0
CS/C=C(/C1CC1)[N+](=O)[O-]: 0.0

## C6H9BO5 (±0.2 kcal/mol)

C=C(CO/C=C\B(O)O)C(=O)O: 0.0
C=C(CO/C=C/B(O)O)C(=O)O: 0.1

## C13H16ClN5O2S (±0.9 kcal/mol)

CNc1c(C)nsc1NC(=O)c1cc(Cl)cc(NN)c1OC: 0.0
CN[C@]12N[C@H](Cc3nc([C@H](N)Cl)c4nocc4c3O)[C@H]1CS2: 39.9

## C4H4FN3 (±0.4 kcal/mol)

Nc1ccnc(F)n1: 0.0
Nc1ncc(F)cn1: 10.6
Nc1cnc(F)nc1: 12.1
Nc1ccc(F)nn1: 31.2

## C11H21NO4 (±0.3 kcal/mol)

OCC[C@H]1COC[C@H]1CO[C@H]1NCCCO1: 0.0
OCC[C@H]1COC[C@@H]1CO[C@@H]1NCCCO1: 1.8
OCC[C@H]1COC[C@@H]1CO[C@H]1NCCCO1: 2.2
OCC[C@H]1COC[C@H]1CO[C@@H]1NCCCO1: 4.5